# Conformers of CC(=O)OCC(=O)/C=C/CCl, calculated (isolated molecules, atoms numbered as in the SMILES, hydrogens last, ±0.1 kcal/mol)

conformer	shape	ΔE (kcal/mol)
1	C1-C2-O4-C5 173°; C2-O4-C5-C6 -74°; O4-C5-C6-O7 -1°; C5-C6-C8-C9 -179°; C8-C9-C10-Cl11 1°	0.00
2	C1-C2-O4-C5 172°; C2-O4-C5-C6 -75°; O4-C5-C6-O7 0°; C5-C6-C8-C9 0°; C8-C9-C10-Cl11 120°	0.64
3	C1-C2-O4-C5 -173°; C2-O4-C5-C6 75°; O4-C5-C6-O7 0°; C5-C6-C8-C9 178°; C8-C9-C10-Cl11 120°	0.73
4	C1-C2-O4-C5 171°; C2-O4-C5-C6 -74°; O4-C5-C6-O7 0°; C5-C6-C8-C9 -2°; C8-C9-C10-Cl11 -2°	1.06
5	C1-C2-O4-C5 178°; C2-O4-C5-C6 71°; O4-C5-C6-O7 -167°; C5-C6-C8-C9 179°; C8-C9-C10-Cl11 119°	1.41